**Calculated conformers (gas phase, atoms numbered as in the SMILES, hydrogens last, machine-learned potential, ±0.4 kJ/mol)**

**O/N=C/c1cccc(/C=N\c2cccc3ncccc23)n1**

conformer,shape,relative energy (kJ/mol)
1,H22-O1-N2-C3 180°; N2-C3-C4-C5 0°; C7-C8-C9-N10 -31°; C9-N10-C11-C12 -68°,0.0
2,H22-O1-N2-C3 180°; N2-C3-C4-C5 0°; C7-C8-C9-N10 -22°; C9-N10-C11-C12 110°,0.8
3,H22-O1-N2-C3 -180°; N2-C3-C4-C5 0°; C7-C8-C9-N10 29°; C9-N10-C11-C12 -114°,0.8
4,H22-O1-N2-C3 -180°; N2-C3-C4-C5 -1°; C7-C8-C9-N10 8°; C9-N10-C11-C12 -100°,1.3

**O/N=C\c1cccc(/C=N/c2cccc3ncccc23)n1**

conformer,shape,relative energy (kJ/mol)
1,H22-O1-N2-C3 0°; N2-C3-C4-C5 -179°; C7-C8-C9-N10 1°; C9-N10-C11-C12 43°; hydrogen bond O1-H···N21 1.75 Å,0.0
2,H22-O1-N2-C3 -180°; N2-C3-C4-C5 -3°; C7-C8-C9-N10 -2°; C9-N10-C11-C12 -46°,1.8
3,H22-O1-N2-C3 179°; N2-C3-C4-C5 5°; C7-C8-C9-N10 -2°; C9-N10-C11-C12 -45°,1.8

**O/N=C\c1cccc(/C=N\c2cccc3ncccc23)n1**

conformer,shape,relative energy (kJ/mol)
1,H22-O1-N2-C3 0°; N2-C3-C4-C5 -180°; C7-C8-C9-N10 -34°; C9-N10-C11-C12 -65°; hydrogen bond O1-H···N21 1.76 Å,0.0
2,H22-O1-N2-C3 0°; N2-C3-C4-C5 -179°; C7-C8-C9-N10 30°; C9-N10-C11-C12 -115°; hydrogen bond O1-H···N21 1.76 Å,0.8
3,H22-O1-N2-C3 180°; N2-C3-C4-C5 2°; C7-C8-C9-N10 -33°; C9-N10-C11-C12 -66°,1.2
4,H22-O1-N2-C3 180°; N2-C3-C4-C5 2°; C7-C8-C9-N10 -22°; C9-N10-C11-C12 -74°,1.4
5,H22-O1-N2-C3 180°; N2-C3-C4-C5 1°; C7-C8-C9-N10 0°; C9-N10-C11-C12 -94°,2.8